## Computed conformers (isolated molecules, atoms numbered as in the SMILES, hydrogens last, machine-learned potential, ±0.1 kcal/mol)

### CCc1ccc(OC(C)=O)nn1

conformer: shape | relative energy (kcal/mol)
1: C1-C2-C3-C4 -82°; C5-C6-O7-C8 60°; C6-O7-C8-C9 179° | 0.00
2: C1-C2-C3-C4 -89°; C5-C6-O7-C8 -60°; C6-O7-C8-C9 -179° | 0.03
3: C1-C2-C3-C4 -88°; C5-C6-O7-C8 -144°; C6-O7-C8-C9 25° | 2.78
4: C1-C2-C3-C4 -92°; C5-C6-O7-C8 142°; C6-O7-C8-C9 -24° | 2.82
5: C1-C2-C3-C4 158°; C5-C6-O7-C8 144°; C6-O7-C8-C9 -26° | 3.41

### CSC[C@H](C)N1CO[C@H]2CC[C@](S)(C(=O)O)N[C@@]21C(=O)O

1: C1-S2-C3-C4 -180°; S2-C3-C4-C5 64°; C3-C4-N6-C7 179°; C11-C12-S13-H38 178°; C11-C12-C14-O15 14°; hydrogen bond O21-H···N17 1.88 Å | 0.00
2: C1-S2-C3-C4 -165°; S2-C3-C4-C5 -60°; C3-C4-N6-C7 180°; C11-C12-S13-H38 -76°; C11-C12-C14-O15 39°; hydrogen bond O16-H···N17 1.91 Å | 1.72
3: C1-S2-C3-C4 75°; S2-C3-C4-C5 43°; C3-C4-N6-C7 173°; C11-C12-S13-H38 178°; C11-C12-C14-O15 15°; hydrogen bond O21-H···N17 1.92 Å | 3.65
4: C1-S2-C3-C4 -173°; S2-C3-C4-C5 -59°; C3-C4-N6-C7 83°; C11-C12-S13-H38 -74°; C11-C12-C14-O15 40°; hydrogen bond O16-H···N17 1.91 Å | 3.65
5: C1-S2-C3-C4 -93°; S2-C3-C4-C5 60°; C3-C4-N6-C7 -178°; C11-C12-S13-H38 99°; C11-C12-C14-O15 -130°; hydrogen bond N17-H···O15 2.21 Å | 5.86

### CSC[C@H](C)N1CO[C@H]2CC[C@@](S)(C(=O)O)N[C@]21C(=O)O

1: C1-S2-C3-C4 174°; S2-C3-C4-C5 59°; C3-C4-N6-C7 97°; C11-C12-S13-H38 -174°; C11-C12-C14-O15 155°; O8 on C9 axial; S13 on C12 axial; C14 on C12 equatorial; C19 on C18 axial; N6 on C18 equatorial | 0.00
2: C1-S2-C3-C4 -168°; S2-C3-C4-C5 72°; C3-C4-N6-C7 -56°; C11-C12-S13-H38 81°; C11-C12-C14-O15 -61°; hydrogen bond O16-H···N17 1.92 Å; hydrogen bond N17-H···O20 2.08 Å | 0.88
3: C1-S2-C3-C4 -74°; S2-C3-C4-C5 -65°; C3-C4-N6-C7 -48°; C11-C12-S13-H38 53°; C11-C12-C14-O15 134°; hydrogen bond N17-H···O15 2.19 Å; hydrogen bond O21-H···N17 1.94 Å | 1.54
4: C1-S2-C3-C4 74°; S2-C3-C4-C5 -177°; C3-C4-N6-C7 62°; C11-C12-S13-H38 -78°; C11-C12-C14-O15 122°; hydrogen bond N17-H···O15 2.04 Å; hydrogen bond O21-H···N6 2.06 Å | 1.71
5: C1-S2-C3-C4 -90°; S2-C3-C4-C5 50°; C3-C4-N6-C7 -67°; C11-C12-S13-H38 72°; C11-C12-C14-O15 -77°; O8 on C9 axial; S13 on C12 axial; C14 on C12 equatorial; C19 on C18 axial; N6 on C18 equatorial; hydrogen bond O16-H···N17 1.93 Å | 5.02